## Dissociation curves (calculated, gas phase, molecules kept rigid in the shapes that they have in contact, zero with the same shapes far apart, machine-learned potential, ±0.1 kcal/mol)

### C=C=CC#CC and CN(C)C, C···N

| distance (Å) | energy (kcal/mol) |
| --- | --- |
| 3.01 | -2.0 |
| 3.21 | -3.7 |
| 3.41 | -4.1 |
| 3.61 | -3.9 |
| 3.81 | -3.4 |
| 4.11 | -2.6 |
| 4.41 | -2.0 |
| 4.91 | -1.2 |
| 5.41 | -0.7 |
| 6.41 | -0.2 |
| 7.41 | -0.1 |
| 9.41 | 0.0 |

### O=C(O)N[SiH3] and Clc1ccccc1, Si···Cl

| distance (Å) | energy (kcal/mol) |
| --- | --- |
| 3.74 | -2.6 |
| 3.94 | -4.4 |
| 4.14 | -4.9 |
| 4.34 | -4.6 |
| 4.54 | -4.1 |
| 4.84 | -3.2 |
| 5.14 | -2.4 |
| 5.64 | -1.4 |
| 6.14 | -0.9 |
| 7.14 | -0.4 |
| 8.14 | -0.2 |
| 10.14 | 0.0 |

### [NH4+] and NC(N)=O, H···O

| distance (Å) | energy (kcal/mol) |
| --- | --- |
| 1.10 | -17.8 |
| 1.30 | -33.8 |
| 1.50 | -37.1 |
| 1.70 | -35.4 |
| 1.90 | -32.0 |
| 2.20 | -26.5 |
| 2.50 | -21.8 |
| 3.00 | -16.1 |
| 3.50 | -12.4 |
| 4.50 | -8.1 |
| 5.50 | -5.8 |
| 7.50 | -3.3 |

### C1CCOC1 and NN, O···H

| distance (Å) | energy (kcal/mol) |
| --- | --- |
| 1.69 | -2.0 |
| 1.89 | -5.0 |
| 2.09 | -5.7 |
| 2.29 | -5.3 |
| 2.49 | -4.6 |
| 2.79 | -3.5 |
| 3.09 | -2.5 |
| 3.59 | -1.5 |
| 4.09 | -0.9 |
| 5.09 | -0.4 |
| 6.09 | -0.2 |
| 8.09 | -0.1 |

### C#CC#CC and CBr, C···Br

| distance (Å) | energy (kcal/mol) |
| --- | --- |
| 3.44 | -1.7 |
| 3.64 | -3.0 |
| 3.84 | -3.3 |
| 4.04 | -3.2 |
| 4.24 | -2.8 |
| 4.54 | -2.2 |
| 4.84 | -1.7 |
| 5.34 | -1.1 |
| 5.84 | -0.7 |
| 6.84 | -0.4 |
| 7.84 | -0.2 |
| 9.84 | -0.1 |

### [F-] and C1CCCC1, F···C

| distance (Å) | energy (kcal/mol) |
| --- | --- |
| 2.58 | -10.0 |
| 2.78 | -13.0 |
| 2.98 | -13.8 |
| 3.18 | -13.3 |
| 3.38 | -12.2 |
| 3.68 | -10.3 |
| 3.98 | -8.3 |
| 4.48 | -5.8 |
| 4.98 | -4.0 |
| 5.98 | -2.1 |
| 6.98 | -1.1 |
| 8.98 | -0.4 |